**Computed enthalpies of homolysis (isolated molecules, 298.15 K, ±0.03 eV)**

ON=CC(CCc1cc[nH]c1)c1nncs1

bond	radicals formed	enthalpy of homolysis (eV)
C-H	ON=CC(CCc1[c][nH]cc1)c1nncs1 + hydrogen atom ([H])	5.194
C-H	ON=CC(CCc1c[c][nH]c1)c1nncs1 + hydrogen atom ([H])	5.186
C-H	ON=CC(CCc1[c]c[nH]c1)c1nncs1 + hydrogen atom ([H])	5.178
C-H	ON=CC(CCc1cc[nH]c1)c1nn[c]s1 + hydrogen atom ([H])	4.924
C-C	[CH2]CC(C=NO)c1nncs1 + [c]1cc[nH]c1	4.813
C-H	ON=[C]C(CCc1cc[nH]c1)c1nncs1 + hydrogen atom ([H])	4.528
C-H	ON=CC([CH]Cc1cc[nH]c1)c1nncs1 + hydrogen atom ([H])	4.322
N-H	ON=CC(CCC1=C[N]C=C1)c1nncs1 + hydrogen atom ([H])	4.085
C-C	ON=C[CH]CCc1cc[nH]c1 + [c]1nncs1	4.005
C-H	ON=CC(C[CH]c1cc[nH]c1)c1nncs1 + hydrogen atom ([H])	3.788
C-C	[CH]=NO + [CH](CCc1cc[nH]c1)c1nncs1	3.672
O-H	[O]N=CC(CCc1cc[nH]c1)c1nncs1 + hydrogen atom ([H])	3.641
C-C	[CH2]C(C=NO)c1nncs1 + [CH2]c1cc[nH]c1	3.528
C-H	ON=C[C](CCc1cc[nH]c1)c1nncs1 + hydrogen atom ([H])	3.312
C-C	ON=C[CH]c1nncs1 + [CH2]Cc1cc[nH]c1	3.089
N-O	hydroxyl radical ([OH]) + [N]=CC(CCc1cc[nH]c1)c1nncs1	2.668

ON=CC(Sc1nnco1)C(O)c1ccncc1

bond	radicals formed	enthalpy of homolysis (eV)
C-H	ON=CC(Sc1nn[c]o1)C(O)c1ccncc1 + hydrogen atom ([H])	5.259
C-H	ON=CC(Sc1nnco1)C(O)c1[c]cncc1 + hydrogen atom ([H])	4.887
O-H	[O]C(c1ccncc1)C(C=NO)Sc1nnco1 + hydrogen atom ([H])	4.710
C-H	ON=CC(Sc1nnco1)C(O)c1c[c]ncc1 + hydrogen atom ([H])	4.665
C-H	ON=[C]C(Sc1nnco1)C(O)c1ccncc1 + hydrogen atom ([H])	4.613
C-S	ON=CC([S])C(O)c1ccncc1 + [c]1nnco1	4.242
C-C	O[CH]C(C=NO)Sc1nnco1 + [c]1ccncc1	4.156
C-C	[CH]=NO + OC([CH]Sc1nnco1)c1ccncc1	3.952
O-H	[O]N=CC(Sc1nnco1)C(O)c1ccncc1 + hydrogen atom ([H])	3.783
C-O	ON=CC([CH]c1ccncc1)Sc1nnco1 + hydroxyl radical ([OH])	3.778
C-H	ON=C[C](Sc1nnco1)C(O)c1ccncc1 + hydrogen atom ([H])	3.755
C-H	ON=CC(Sc1nnco1)[C](O)c1ccncc1 + hydrogen atom ([H])	3.588
N-O	hydroxyl radical ([OH]) + [N]=CC(Sc1nnco1)C(O)c1ccncc1	2.716
C-C	ON=C[CH]Sc1nnco1 + O[CH]c1ccncc1	2.640
C-S	ON=C[CH]C(O)c1ccncc1 + [S]c1nnco1	2.521

ON=CC(c1cnnnc1)c1cccnn1

bond	radicals formed	enthalpy of homolysis (eV)
C-H	ON=CC(c1cnnnc1)c1c[c]cnn1 + hydrogen atom ([H])	4.852
C-H	ON=CC(c1cnnnc1)c1[c]ccnn1 + hydrogen atom ([H])	4.842
C-H	ON=CC(c1cnnnc1)c1cc[c]nn1 + hydrogen atom ([H])	4.760
C-H	ON=CC(c1[c]nnnc1)c1cccnn1 + hydrogen atom ([H])	4.673
C-H	ON=[C]C(c1cnnnc1)c1cccnn1 + hydrogen atom ([H])	4.600
O-H	[O]N=CC(c1cnnnc1)c1cccnn1 + hydrogen atom ([H])	3.681
C-C	ON=C[CH]c1cccnn1 + [c]1cnnnc1	3.496
C-C	ON=C[CH]c1cnnnc1 + [c]1cccnn1	3.440
C-C	[CH]=NO + [CH](c1cnnnc1)c1cccnn1	3.369
C-H	ON=C[C](c1cnnnc1)c1cccnn1 + hydrogen atom ([H])	3.348
N-O	hydroxyl radical ([OH]) + [N]=CC(c1cnnnc1)c1cccnn1	2.735

ON=CC1(C(F)(F)F)CCc2nnsc2CC1OC(F)(F)F

bond	radicals formed	enthalpy of homolysis (eV)
C-F	ON=CC1(C(F)(F)F)CCc2nnsc2CC1O[C](F)F + fluorine atom ([F])	5.544
C-F	ON=CC1([C](F)F)CCc2nnsc2CC1OC(F)(F)F + fluorine atom ([F])	5.426
C-H	ON=[C]C1(C(F)(F)F)CCc2nnsc2CC1OC(F)(F)F + hydrogen atom ([H])	4.567
C-O	[O]C1Cc2snnc2CCC1(C=NO)C(F)(F)F + F[C](F)F	4.508
C-H	ON=CC1(C(F)(F)F)[CH]Cc2nnsc2CC1OC(F)(F)F + hydrogen atom ([H])	4.337
C-H	ON=CC1(C(F)(F)F)CCc2nnsc2C[C]1OC(F)(F)F + hydrogen atom ([H])	4.301
C-O	ON=CC1(C(F)(F)F)[CH]Cc2snnc2CC1 + [O]C(F)(F)F	4.138
C-C	[CH]=NO + FC(F)(F)OC1Cc2snnc2CC[C]1C(F)(F)F	3.937
C-H	ON=CC1(C(F)(F)F)C[CH]c2nnsc2CC1OC(F)(F)F + hydrogen atom ([H])	3.920
C-H	ON=CC1(C(F)(F)F)CCc2nnsc2[CH]C1OC(F)(F)F + hydrogen atom ([H])	3.853
O-H	[O]N=CC1(C(F)(F)F)CCc2nnsc2CC1OC(F)(F)F + hydrogen atom ([H])	3.734
C-C	ON=C[C]1CCc2nnsc2CC1OC(F)(F)F + F[C](F)F	3.326
N-O	hydroxyl radical ([OH]) + [N]=CC1(C(F)(F)F)CCc2nnsc2CC1OC(F)(F)F	2.715

ON=CC1(Cl)CCCS1

bond	radicals formed	enthalpy of homolysis (eV)
C-H	ON=[C]C1(Cl)CCCS1 + hydrogen atom ([H])	4.626
C-H	ON=CC1(Cl)[CH]CCS1 + hydrogen atom ([H])	4.302
C-H	ON=CC1(Cl)C[CH]CS1 + hydrogen atom ([H])	4.283
C-H	ON=CC1(Cl)CC[CH]S1 + hydrogen atom ([H])	4.005
C-C	[CH]=NO + Cl[C]1CCCS1	3.798
O-H	[O]N=CC1(Cl)CCCS1 + hydrogen atom ([H])	3.666
N-O	hydroxyl radical ([OH]) + [N]=CC1(Cl)CCCS1	2.698
C-Cl	ON=C[C]1CCCS1 + chlorine atom ([Cl])	2.672